## Acidities, calculated (gas phase, 298.15 K, ±2 kJ/mol)

### O=CCC(=O)OCCO

ion formed,atom,deprotonation enthalpy (kJ/mol)
O=C[CH-]C(=O)OCCO,C,1390.3

### CS(=O)(=O)COC(=O)NCBr

ion formed,atom,deprotonation enthalpy (kJ/mol)
CS(=O)(=O)COC(=O)[N-]CBr,N,1387.2
[CH2-]S(=O)(=O)COC(=O)NCBr,C,1495.4
CS(=O)(=O)[CH-]OC(=O)NCBr,C,1504.3

### CCNc1nc(CC(=O)O)ncc1C(N)=O

ion formed,atom,deprotonation enthalpy (kJ/mol)
CC[N-]c1nc(CC(=O)O)ncc1C(N)=O,N,1368.3
CCNc1nc([CH-]C(=O)O)ncc1C(N)=O,C,1390.0
CCNc1nc(CC(=O)O)ncc1C([NH-])=O,N,1394.9
CCNc1nc(CC(=O)[O-])ncc1C(N)=O,O,1424.8

### CC(=O)OCC(C)(C)C=O

ion formed,atom,deprotonation enthalpy (kJ/mol)
[CH2-]C(=O)OCC(C)(C)C=O,C,1524.0

### C=Cc1ccc(CN)nn1

ion formed,atom,deprotonation enthalpy (kJ/mol)
C=Cc1ccc(C[NH-])nn1,N,1599.3

### FC(F)(F)c1ccc(-c2ccc[nH]2)cc1

ion formed,atom,deprotonation enthalpy (kJ/mol)
FC(F)(F)c1ccc(-c2ccc[n-]2)cc1,N,1427.0